Computed isomers (isolated molecules, 298.15 K)

**C9H10BNO3 (±1 kJ/mol)**

isomer: ΔH relative to the lowest isomer listed (kJ/mol)
NC(=O)c1cccc(/C=C/B(O)O)c1: 0.0
NC(=O)c1cccc(/C=C\B(O)O)c1: 7.6

**C11H23N (±0.9 kJ/mol)**

CC(C)(C)[C@H]1CCC[C@@H](CN)C1: 0.0
CC(C)(C)[C@H]1CCC[C@H](CN)C1: 7.0

**C6H14N2O3S (±0.9 kJ/mol)**

NS(=O)(=O)[C@H]1CC[C@@H](O)CCN1: 0.0
NS(=O)(=O)[C@H]1CC[C@H](O)CCN1: 0.8

**C6H6O5 (±2 kJ/mol)**

CC(=O)O[C@H]1CC(=O)OC1=O: 0.0
O=C=C(CC(=O)O)CC(=O)O: 57.3
O=C/C=C/C(=O)OCC(=O)O: 96.8
O=CC(=O)CCC(=O)C(=O)O: 105.0
COC(=O)C(=O)C(=O)C(C)=O: 173.3
C#CCOC(=O)OCC(=O)O: 200.8
C#C[C@H](O)C(=O)OCC(=O)O: 216.6
C#CCOC(=O)[C@H](O)C(=O)O: 217.0

**C16H21NOS (±3 kJ/mol)**

O=C(NC1CCSCC1)c1ccc2c(c1)CCCC2: 0.0
O=C(Nc1ccccc1)[C@H]1C[C@H]2CSCCCC[C@@H]21: 118.5

**C10H17NS2 (±1 kJ/mol)**

C1C[C@H]2C[C@H]3CCSC[C@@]23NCS1: 0.0
C1C[C@H]2C[C@@H]3CCSC[C@]23NCS1: 10.2
C1C[C@H]2C[C@H]3CCSC[C@]23NCS1: 40.9
C1C[C@H]2C[C@@H]3CCSC[C@@]23NCS1: 84.2